# Reaction thermochemistry, calculated (gas phase, 298.15 K, ±1.8 to 4 kJ/mol)

reaction: type; reaction enthalpy (kJ/mol)
- CC(C)c1nccc(O)n1 + chlorine (ClCl) = CC(C)(Cl)c1nccc(O)n1 + hydrogen chloride (Cl): chlorination of a saturated carbon; -125.9
- CC(C)c1nccc(O)n1 + nitric acid (O[N+](=O)[O-]) = CC(C)c1ncc([N+](=O)[O-])c(O)n1 + water (O): nitration of the aromatic ring with nitric acid; -111.1
- CC(C)c1nccc(O)n1 + nitric acid (O[N+](=O)[O-]) = CC(C)c1nc(O)cc([N+](=O)[O-])n1 + water (O): nitration of the aromatic ring with nitric acid; -113.2
- CC(C)c1nccc(O)n1 + chlorine (ClCl) = CC(C)c1nc(O)cc(Cl)n1 + hydrogen chloride (Cl): chlorination of the aromatic ring; -128.7
- CC(C)c1nccc(O)n1 + chlorine (ClCl) = CC(CCl)c1nccc(O)n1 + hydrogen chloride (Cl): chlorination of a saturated carbon; -121.0
- CC(C)c1nccc(O)n1 + chlorine (ClCl) = CC(C)c1ncc(Cl)c(O)n1 + hydrogen chloride (Cl): chlorination of the aromatic ring; -108.5
- CC(C)c1nccc(O)n1 + methane (C) = ethane (CC) + CCc1nccc(O)n1: exchange of groups with methane; 17.5
- CC(=O)NCC(CO)c1cccs1 + chlorine (ClCl) = CC(=O)NCC(c1cccs1)C(O)Cl + hydrogen chloride (Cl): chlorination of a saturated carbon; -136.1
- CC(=O)NCC(CO)c1cccs1 + chlorine (ClCl) = CC(=O)NC(Cl)C(CO)c1cccs1 + hydrogen chloride (Cl): chlorination of a saturated carbon; -109.6
- CC(=O)NCC(CO)c1cccs1 = CC(=O)NCC(C=O)c1cccs1 + hydrogen ([H][H]): loss of hydrogen from the alcohol; 90.1
- CC(=O)NCC(CO)c1cccs1 + methane (C) = ethane (CC) + O=CNCC(CO)c1cccs1: exchange of groups with methane; 39.3
- CC(=O)NCC(CO)c1cccs1 = C=C(CNC(C)=O)c1cccs1 + water (O): loss of water; 40.8
- CC(=O)NCC(CO)c1cccs1 + water (O) = acetic acid (CC(=O)O) + NCC(CO)c1cccs1: hydrolysis of the C(=O)-N bond; 37.2
- CC(=O)NCC(CO)c1cccs1 + nitric acid (O[N+](=O)[O-]) = CC(=O)NCC(CO)c1cc([N+](=O)[O-])cs1 + water (O): nitration of the aromatic ring with nitric acid; -116.1
- CC(=O)NCC(CO)c1cccs1 + methane (C) = CC(=O)NCC(C)c1cccs1 + methanol (CO): exchange of groups with methane; 41.8
- C=CC[SiH2]CO + hydrogen chloride (Cl) = OC[SiH2]CCCCl: addition of hydrogen chloride to the C=C bond; -56.3
- C=CC[SiH2]CO + chlorine (ClCl) = C=CC(Cl)[SiH2]CO + hydrogen chloride (Cl): chlorination of a saturated carbon; -113.3
- C=CC[SiH2]CO = C=CC[SiH2]C=O + hydrogen ([H][H]): loss of hydrogen from the alcohol; 94.1
- C=CC[SiH2]CO + water (O) = OCCC[SiH2]CO: addition of water to the C=C bond; -36.0
- C=CC[SiH2]CO + 1,3-butadiene (C=CC=C) = OC[SiH2]CC1CC=CCC1: Diels-Alder reaction with 1,3-butadiene; -159.0
- C=CC[SiH2]CO + methane (C) = ethylene (C=C) + CC[SiH2]CO: exchange of groups with methane; 28.8
- C=CC[SiH2]CO + hydrogen ([H][H]) = CCC[SiH2]CO: hydrogenation of the C=C bond; -118.2
- C=CC[SiH2]CO + bromine (BrBr) = OC[SiH2]CC(Br)CBr: addition of bromine to the C=C bond; -116.4
- C=CC(O)CC(=O)O + chlorine (ClCl) = C=CC(O)(Cl)CC(=O)O + hydrogen chloride (Cl): chlorination of a saturated carbon; -143.1
- C=CC(O)CC(=O)O + water (O) = CC(O)C(O)CC(=O)O: addition of water to the C=C bond; -64.6
- C=CC(O)CC(=O)O + water (O) = O=C(O)CC(O)CCO: addition of water to the C=C bond; -46.2
- C=CC(O)CC(=O)O = C=CC(=O)CC(=O)O + hydrogen ([H][H]): loss of hydrogen from the alcohol; 67.8
- C=CC(O)CC(=O)O + chlorine (ClCl) = C=CC(O)C(Cl)C(=O)O + hydrogen chloride (Cl): chlorination of a saturated carbon; -101.9
- C=CC(O)CC(=O)O + methanol (CO) = C=CC(O)CC(=O)OC + water (O): esterification with methanol; -21.2
- C=CC(O)CC(=O)O + methylamine (CN) = C=CC(O)CC(=O)NC + water (O): condensation of the acid with methylamine; -30.6
- C=CC(O)CC(=O)O + hydrogen chloride (Cl) = O=C(O)CC(O)CCCl: addition of hydrogen chloride to the C=C bond; -69.2
- CC(C)C1CCN(Br)CC1 + chlorine (ClCl) = CC(C)C1CCN(Br)CC1Cl + hydrogen chloride (Cl): chlorination of a saturated carbon; -127.7
- CC(C)C1CCN(Br)CC1 + methane (C) = CC1CCN(Br)CC1 + propane (CCC): exchange of groups with methane; 12.0
- CC(C)C1CCN(Br)CC1 + chlorine (ClCl) = CC(C)C1(Cl)CCN(Br)CC1 + hydrogen chloride (Cl): chlorination of a saturated carbon; -138.4
- CC1C=COC1 + hydrogen bromide (Br) = CC1COCC1Br: addition of hydrogen bromide to the C=C bond; -56.4
- CC1C=COC1 + hydrogen ([H][H]) = CC1CCOC1: hydrogenation of the C=C bond; -105.8
- CC1C=COC1 + hydrogen bromide (Br) = CC1COC(Br)C1: addition of hydrogen bromide to the C=C bond; -76.6
- CC1C=COC1 + chlorine (ClCl) = CC1(Cl)C=COC1 + hydrogen chloride (Cl): chlorination of a saturated carbon; -138.6
- CC1C=COC1 + hydrogen chloride (Cl) = CC1COC(Cl)C1: addition of hydrogen chloride to the C=C bond; -69.8
- CC1C=COC1 + hydrogen chloride (Cl) = CC1COCC1Cl: addition of hydrogen chloride to the C=C bond; -47.5
- CC1C=COC1 + water (O) = CC1COCC1O: addition of water to the C=C bond; -27.0
- CC1C=COC1 + water (O) = CC1COC(O)C1: addition of water to the C=C bond; -67.2
- Nc1ccc(-c2cc(S)no2)cc1 + nitric acid (O[N+](=O)[O-]) = Nc1ccc(-c2cc(S)no2)cc1[N+](=O)[O-] + water (O): nitration of the aromatic ring with nitric acid; -131.4
- Nc1ccc(-c2cc(S)no2)cc1 + chlorine (ClCl) = Nc1ccc(-c2cc(S)no2)cc1Cl + hydrogen chloride (Cl): chlorination of the aromatic ring; -125.5
- Nc1ccc(-c2cc(S)no2)cc1 + nitric acid (O[N+](=O)[O-]) = Nc1ccc(-c2cc(S)no2)c([N+](=O)[O-])c1 + water (O): nitration of the aromatic ring with nitric acid; -100.1
- Nc1ccc(-c2cc(S)no2)cc1 + chlorine (ClCl) = Nc1ccc(-c2onc(S)c2Cl)cc1 + hydrogen chloride (Cl): chlorination of the aromatic ring; -104.2
- CC(C)C1(S(N)(=O)=O)C(F)CSC1Cl + hydrogen peroxide (OO) = CC(C)C1(S(N)(=O)=O)C(F)CS(=O)C1Cl + water (O): oxidation of the sulfur atom with hydrogen peroxide; -213.9
- CC(C)C1(S(N)(=O)=O)C(F)CSC1Cl + methane (C) = ethane (CC) + CCC1(S(N)(=O)=O)C(F)CSC1Cl: exchange of groups with methane; 2.9
- CC(C)C1(S(N)(=O)=O)C(F)CSC1Cl + chlorine (ClCl) = CC(C)(Cl)C1(S(N)(=O)=O)C(F)CSC1Cl + hydrogen chloride (Cl): chlorination of a saturated carbon; -93.8
- CC(C)C1(S(N)(=O)=O)C(F)CSC1Cl + chlorine (ClCl) = CC(C)C1(S(N)(=O)=O)C(F)CSC1(Cl)Cl + hydrogen chloride (Cl): chlorination of a saturated carbon; -75.2
- CC(C)C1(S(N)(=O)=O)C(F)CSC1Cl + water (O) = CC(C)C1(S(N)(=O)=O)C(F)CSC1O + hydrogen chloride (Cl): exchange of chlorine for hydroxyl; 16.3
- O=C(CS)c1cccc([N+](=O)[O-])c1 + hydroxylamine (NO) = O=[N+]([O-])c1cccc(C(CS)=NO)c1 + water (O): oxime formation; -45.4
- O=C(CS)c1cccc([N+](=O)[O-])c1 + methanol (CO) = COC(O)(CS)c1cccc([N+](=O)[O-])c1: addition of methanol to the carbonyl group; -52.4
- O=C(CS)c1cccc([N+](=O)[O-])c1 + 3 hydrogen ([H][H]) = Nc1cccc(C(=O)CS)c1 + 2 water (O): reduction of the nitro group with hydrogen; -464.5
- O=C(CS)c1cccc([N+](=O)[O-])c1 + methylamine (CN) = CN=C(CS)c1cccc([N+](=O)[O-])c1 + water (O): imine formation with methylamine; -5.4
- O=C(CS)c1cccc([N+](=O)[O-])c1 + chlorine (ClCl) = O=C(CS)c1cc([N+](=O)[O-])ccc1Cl + hydrogen chloride (Cl): chlorination of the aromatic ring; -102.2
- O=C(CS)c1cccc([N+](=O)[O-])c1 + chlorine (ClCl) = O=C(CS)c1cc(Cl)cc([N+](=O)[O-])c1 + hydrogen chloride (Cl): chlorination of the aromatic ring; -114.8
- O=C(CS)c1cccc([N+](=O)[O-])c1 + methane (C) = CC(=O)c1cccc([N+](=O)[O-])c1 + methanethiol (CS): exchange of groups with methane; 6.1
- O=C(CS)c1cccc([N+](=O)[O-])c1 + hydrogen cyanide (C#N) = N#CC(O)(CS)c1cccc([N+](=O)[O-])c1: addition of hydrogen cyanide to the carbonyl group; -44.9
- O=CCCCCBr + methane (C) = bromomethane (CBr) + CCCCC=O: exchange of groups with methane; 20.1
- O=CCCCCBr + hydrogen peroxide (OO) = O=C(O)CCCCBr + water (O): oxidation of the C(=O)-H group with hydrogen peroxide; -371.7
- O=CCCCCBr = C=CCCC=O + hydrogen bromide (Br): loss of hydrogen bromide; 72.8
- O=CCCCCBr + methanol (CO) = COC(O)CCCCBr: addition of methanol to the carbonyl group; -46.7
- O=CCCCCBr + chlorine (ClCl) = O=CCC(Cl)CCBr + hydrogen chloride (Cl): chlorination of a saturated carbon; -123.7
- O=CCCCCBr + chlorine (ClCl) = O=CCCCC(Cl)Br + hydrogen chloride (Cl): chlorination of a saturated carbon; -111.4
- O=CCCCCBr + water (O) = OC(O)CCCCBr: hydration of the carbonyl group; -26.3
- O=CCCCCBr + methane (C) = propanal (CCC=O) + CCCBr: exchange of groups with methane; 11.2
- NCc1cccc(OCCl)c1 + chlorine (ClCl) = NCc1cccc(OC(Cl)Cl)c1 + hydrogen chloride (Cl): chlorination of a saturated carbon; -108.8
- NCc1cccc(OCCl)c1 + methane (C) = methylamine (CN) + Cc1cccc(OCCl)c1: exchange of groups with methane; 16.9
- NCc1cccc(OCCl)c1 + nitric acid (O[N+](=O)[O-]) = NCc1cc(OCCl)ccc1[N+](=O)[O-] + water (O): nitration of the aromatic ring with nitric acid; -121.4
- NCc1cccc(OCCl)c1 + chlorine (ClCl) = NC(Cl)c1cccc(OCCl)c1 + hydrogen chloride (Cl): chlorination of a saturated carbon; -143.6
- NCc1cccc(OCCl)c1 + chlorine (ClCl) = NCc1cccc(OCCl)c1Cl + hydrogen chloride (Cl): chlorination of the aromatic ring; -115.1
- NCc1cccc(OCCl)c1 + chlorine (ClCl) = NCc1cc(OCCl)ccc1Cl + hydrogen chloride (Cl): chlorination of the aromatic ring; -124.4
- NCc1cccc(OCCl)c1 + water (O) = NCc1cccc(OCO)c1 + hydrogen chloride (Cl): exchange of chlorine for hydroxyl; 0.8
- NCc1cccc(OCCl)c1 + nitric acid (O[N+](=O)[O-]) = NCc1ccc([N+](=O)[O-])c(OCCl)c1 + water (O): nitration of the aromatic ring with nitric acid; -105.8
- CC(C)(C)CCc1cccc(C2CC2)c1 + chlorine (ClCl) = CC(C)(C)C(Cl)Cc1cccc(C2CC2)c1 + hydrogen chloride (Cl): chlorination of a saturated carbon; -129.2
- CC(C)(C)CCc1cccc(C2CC2)c1 + chlorine (ClCl) = CC(C)(C)CCc1cc(C2CC2)ccc1Cl + hydrogen chloride (Cl): chlorination of the aromatic ring; -127.1
- CC(C)(C)CCc1cccc(C2CC2)c1 + nitric acid (O[N+](=O)[O-]) = CC(C)(C)CCc1cc(C2CC2)ccc1[N+](=O)[O-] + water (O): nitration of the aromatic ring with nitric acid; -123.0
- CC(C)(C)CCc1cccc(C2CC2)c1 + nitric acid (O[N+](=O)[O-]) = CC(C)(C)CCc1cccc(C2CC2)c1[N+](=O)[O-] + water (O): nitration of the aromatic ring with nitric acid; -118.2
- CC(C)(C)CCc1cccc(C2CC2)c1 + chlorine (ClCl) = CC(C)(C)CCc1ccc(Cl)c(C2CC2)c1 + hydrogen chloride (Cl): chlorination of the aromatic ring; -122.1
- CC(C)(C)CCc1cccc(C2CC2)c1 + chlorine (ClCl) = CC(C)(C)CCc1cccc(C2CC2Cl)c1 + hydrogen chloride (Cl): chlorination of a saturated carbon; -118.3
- CC(C)(C)CCc1cccc(C2CC2)c1 + methane (C) = CCC(C)(C)C + Cc1cccc(C2CC2)c1: exchange of groups with methane; 13.3
- CC(C)(C)CCc1cccc(C2CC2)c1 + hydrogen ([H][H]) = CCCc1cccc(CCC(C)(C)C)c1: opening of the three-membered ring with hydrogen; -149.5